Proton affinities, calculated (gas phase, 298.15 K, ±0.5 kcal/mol)

**N#CC=COC(F)(F)F**

| ion formed | atom | proton affinity (kcal/mol) |
| --- | --- | --- |
| [NH+]#CC=COC(F)(F)F | N | 188.2 |
| N#CC=C[OH+]C(F)(F)F | O | 149.3 |

**ON=CCCCl**

| ion formed | atom | proton affinity (kcal/mol) |
| --- | --- | --- |
| O[NH+]=CCCCl | N | 203.2 |
| [OH2+]N=CCCCl | O | 185.0 |

**OCCC1CCCS1**

| ion formed | atom | proton affinity (kcal/mol) |
| --- | --- | --- |
| OCCC1CCC[SH+]1 | S | 212.5 |